Conformers (computed, isolated molecules, atoms numbered as in the SMILES, hydrogens last, ±0.4 kJ/mol):

**O=C(Nc1cnon1)n1nnc(C#Cc2nnsn2)n1**

conformer: shape | relative energy (kJ/mol)
- 1: O1-C2-N3-C4 1°; C2-N3-C4-C5 0°; O1-C2-N9-N10 0° | 0.00
- 2: O1-C2-N3-C4 0°; C2-N3-C4-C5 0°; O1-C2-N9-N10 -180° | 0.12
- 3: O1-C2-N3-C4 0°; C2-N3-C4-C5 174°; O1-C2-N9-N10 0° | 19.92
- 4: O1-C2-N3-C4 0°; C2-N3-C4-C5 -179°; O1-C2-N9-N10 180° | 21.74

**C[S@@](=O)C[C@@H](C=O)N=O**

- 1: C1-S2-C4-C5 -78°; S2-C4-C5-C6 107°; C4-C5-C6-O7 -13°; C4-C5-N8-O9 14° | 0.00
- 2: C1-S2-C4-C5 -76°; S2-C4-C5-C6 108°; C4-C5-C6-O7 -17°; C4-C5-N8-O9 176° | 3.68
- 3: C1-S2-C4-C5 -160°; S2-C4-C5-C6 156°; C4-C5-C6-O7 -11°; C4-C5-N8-O9 6° | 4.25
- 4: C1-S2-C4-C5 -170°; S2-C4-C5-C6 165°; C4-C5-C6-O7 -11°; C4-C5-N8-O9 170° | 6.23

**NC(=O)[C@@H]1CCC[C@@H](S)O1**

- 1: H11-N1-C2-O3 -1°; N1-C2-C4-C5 124°; C7-C8-S9-H21 -171°; C2 on C4 equatorial; S9 on C8 axial | 0.00
- 2: H11-N1-C2-O3 -180°; N1-C2-C4-C5 129°; C7-C8-S9-H21 37°; C2 on C4 equatorial; S9 on C8 axial | 3.27
- 3: H11-N1-C2-O3 -3°; N1-C2-C4-C5 155°; C7-C8-S9-H21 55°; C2 on C4 axial; S9 on C8 equatorial | 7.22

**NC(=O)[C@@H]1CCC[C@H](S)O1**

- 1: H11-N1-C2-O3 -1°; N1-C2-C4-C5 125°; C7-C8-S9-H21 -48°; C2 on C4 equatorial; S9 on C8 equatorial | 0.00
- 2: H11-N1-C2-O3 -2°; N1-C2-C4-C5 116°; C7-C8-S9-H21 169°; C2 on C4 equatorial; S9 on C8 equatorial | 0.22
- 3: H11-N1-C2-O3 -178°; N1-C2-C4-C5 121°; C7-C8-S9-H21 55°; C2 on C4 equatorial; S9 on C8 equatorial | 8.41

**CS(=O)(=O)c1cccc(C(=O)NCC(N)=O)c1**

- 1: C1-S2-C5-C6 91°; C8-C9-C10-O11 17°; C9-C10-N12-C13 175°; C10-N12-C13-C14 -163°; N12-C13-C14-N15 -176° | 0.00
- 2: C1-S2-C5-C6 -89°; C8-C9-C10-O11 17°; C9-C10-N12-C13 177°; C10-N12-C13-C14 -173°; N12-C13-C14-N15 -176° | 0.40
- 3: C1-S2-C5-C6 92°; C8-C9-C10-O11 -12°; C9-C10-N12-C13 -179°; C10-N12-C13-C14 179°; N12-C13-C14-N15 179° | 0.52
- 4: C1-S2-C5-C6 103°; C8-C9-C10-O11 -158°; C9-C10-N12-C13 178°; C10-N12-C13-C14 -173°; N12-C13-C14-N15 -176° | 0.92
- 5: C1-S2-C5-C6 -99°; C8-C9-C10-O11 156°; C9-C10-N12-C13 179°; C10-N12-C13-C14 83°; N12-C13-C14-N15 -70°; hydrogen bond N15-H···O11 2.05 Å | 0.95

**C#CCC[C@@H](F)[SiH3]**

- 1: C2-C3-C4-C5 64°; C3-C4-C5-F6 62° | 0.00
- 2: C2-C3-C4-C5 179°; C3-C4-C5-F6 60° | 2.49
- 3: C2-C3-C4-C5 -59°; C3-C4-C5-F6 174° | 4.90
- 4: C2-C3-C4-C5 176°; C3-C4-C5-F6 -64° | 5.45
- 5: C2-C3-C4-C5 -78°; C3-C4-C5-F6 -65° | 5.71